Calculated proton affinities of CPC (gas phase, 298.15 K, from a machine-learned potential, ±1.5 kJ/mol)

| ion formed | atom | proton affinity (kJ/mol) |
| --- | --- | --- |
| C[PH2+]C | P | 911.2 |